## Tautomeric equilibria, calculated (gas phase, 298.15 K, ±0.7 kcal/mol)

| tautomer A | tautomer B | ΔH (A to B) (kcal/mol) | ΔG (A to B) (kcal/mol) | B at equilibrium (%) |
| --- | --- | --- | --- | --- |
| O=C(Cc1ccc(F)cc1)NCB(O)O | OB(O)CNC(O)=Cc1ccc(F)cc1 | 21.9 | 21.8 | <1 |
| O=C(Cc1ccc(F)cc1)NCB(O)O | OB(O)CN=C(O)Cc1ccc(F)cc1 | 14.2 | 13.8 | <1 |
| C#Cc1cccc(C(=O)COC)c1 | C#Cc1cccc(C(O)=COC)c1 | 5.9 | 5.6 | <1 |
| CSNC(=O)NN(C)C | CSN=C(O)NN(C)C | 13.7 | 13.9 | <1 |
| CSNC(=O)NN(C)C | CSNC(O)=NN(C)C | 10.9 | 11.0 | <1 |
| COC(=O)C1CCC(=O)C(C(=O)OC)C1 | COC(=O)C1=C(O)CCC(C(=O)OC)C1 | -2.8 | -1.9 | 96 |
| COC(=O)C1CCC(=O)C(C(=O)OC)C1 | COC(=O)C1CC=C(O)C(C(=O)OC)C1 | 8.8 | 8.9 | <1 |
| O=C1OC(C(=O)O)CC1Cc1ccccc1 | O=C(O)C1CC(Cc2ccccc2)=C(O)O1 | 22.4 | 22.3 | <1 |
| O=C1OC(C(=O)O)CC1Cc1ccccc1 | O=C1OC(=C(O)O)CC1Cc1ccccc1 | 23.6 | 23.5 | <1 |
| O=C1OC(C(=O)O)CC1Cc1ccccc1 | OC(O)=C1CC(Cc2ccccc2)=C(O)O1 | 47.3 | 45.6 | <1 |